## Conformers (computed, isolated molecules, atoms numbered as in the SMILES, hydrogens last, machine-learned potential, ±0.1 kcal/mol)

### N[C@@H](S)n1nnnc1B(O)O[C@H](CO)C(F)(F)F

conformer	shape	relative energy (kcal/mol)
1	H19-N1-C2-S3 76°; N1-C2-S3-H22 -44°; N1-C2-N4-N5 113°; N7-C8-B9-O10 -137°; C8-B9-O10-H23 -180°; hydrogen bond N1-H···O10 2.13 Å; hydrogen bond O14-H···N7 1.98 Å	0.00
2	H19-N1-C2-S3 173°; N1-C2-S3-H22 71°; N1-C2-N4-N5 -50°; N7-C8-B9-O10 148°; C8-B9-O10-H23 179°	3.35
3	H19-N1-C2-S3 -63°; N1-C2-S3-H22 68°; N1-C2-N4-N5 -58°; N7-C8-B9-O10 42°; C8-B9-O10-H23 -2°	4.92
4	H19-N1-C2-S3 57°; N1-C2-S3-H22 68°; N1-C2-N4-N5 -71°; N7-C8-B9-O10 -45°; C8-B9-O10-H23 1°	5.93
5	H19-N1-C2-S3 -68°; N1-C2-S3-H22 166°; N1-C2-N4-N5 105°; N7-C8-B9-O10 -115°; C8-B9-O10-H23 170°	7.73

### C[C@@H]1[C@@H](/C=N\[C@@H]2CC[C@@H]3c4nonc4[C@@H]3CC2)C[C@@H]1/C=N/O

conformer	shape	relative energy (kcal/mol)
1	C2-C3-C4-N5 -154°; C4-N5-C6-C7 80°; C18-C19-C20-N21 -9°; C20-N21-O22-H44 170°; hydrogen bond O22-H···N13 2.12 Å	0.00
2	C2-C3-C4-N5 -102°; C4-N5-C6-C7 -111°; C18-C19-C20-N21 1°; C20-N21-O22-H44 -178°	0.01
3	C2-C3-C4-N5 -180°; C4-N5-C6-C7 -126°; C18-C19-C20-N21 1°; C20-N21-O22-H44 -178°	1.94
4	C2-C3-C4-N5 -176°; C4-N5-C6-C7 -132°; C18-C19-C20-N21 137°; C20-N21-O22-H44 179°	3.24
5	C2-C3-C4-N5 54°; C4-N5-C6-C7 -112°; C18-C19-C20-N21 2°; C20-N21-O22-H44 -179°	3.52

### CN(C)/C=C/[C@@H]1C[C@H]1C1CCC1

conformer	shape	relative energy (kcal/mol)
1	C1-N2-C4-C5 144°; C4-C5-C6-C7 105°; C7-C8-C9-C10 164°	0.00
2	C1-N2-C4-C5 -9°; C4-C5-C6-C7 -150°; C7-C8-C9-C10 139°	0.00
3	C1-N2-C4-C5 9°; C4-C5-C6-C7 -25°; C7-C8-C9-C10 -93°	0.01
4	C1-N2-C4-C5 144°; C4-C5-C6-C7 106°; C7-C8-C9-C10 -68°	0.55

### CN(C)/C=C\[C@@H]1C[C@H]1C1CCC1

conformer	shape	relative energy (kcal/mol)
1	C1-N2-C4-C5 -66°; C4-C5-C6-C7 -165°; C7-C8-C9-C10 162°	0.00
2	C1-N2-C4-C5 -179°; C4-C5-C6-C7 123°; C7-C8-C9-C10 -86°	0.67
3	C1-N2-C4-C5 17°; C4-C5-C6-C7 159°; C7-C8-C9-C10 -68°	1.28
4	C1-N2-C4-C5 -24°; C4-C5-C6-C7 158°; C7-C8-C9-C10 39°	1.33
5	C1-N2-C4-C5 38°; C4-C5-C6-C7 142°; C7-C8-C9-C10 -86°	1.96

### CN(CC=O)C(=O)CP(C)C

conformer	shape	relative energy (kcal/mol)
1	C1-N2-C3-C4 75°; N2-C3-C4-O5 -1°; C1-N2-C6-O7 -170°; N2-C6-C8-P9 77°; C6-C8-P9-C10 166°	0.00
2	C1-N2-C3-C4 79°; N2-C3-C4-O5 -2°; C1-N2-C6-O7 -168°; N2-C6-C8-P9 -101°; C6-C8-P9-C10 51°	0.08
3	C1-N2-C3-C4 -83°; N2-C3-C4-O5 -7°; C1-N2-C6-O7 -10°; N2-C6-C8-P9 75°; C6-C8-P9-C10 165°	0.94
4	C1-N2-C3-C4 82°; N2-C3-C4-O5 -139°; C1-N2-C6-O7 -180°; N2-C6-C8-P9 -83°; C6-C8-P9-C10 -67°	1.06
5	C1-N2-C3-C4 74°; N2-C3-C4-O5 -138°; C1-N2-C6-O7 -175°; N2-C6-C8-P9 79°; C6-C8-P9-C10 167°	1.26

### CS[C@@H]1CC[C@@H]([N+](=O)[O-])C1

conformer	shape	relative energy (kcal/mol)
1	C1-S2-C3-C4 -68°; C5-C6-N7-O8 54°	0.00
2	C1-S2-C3-C4 -176°; C5-C6-N7-O8 53°	0.05
3	C1-S2-C3-C4 -175°; C5-C6-N7-O8 67°	0.15
4	C1-S2-C3-C4 56°; C5-C6-N7-O8 -86°	0.98
5	C1-S2-C3-C4 54°; C5-C6-N7-O8 -117°	1.23